# Enthalpies of isomers (computed, gas phase, 298.15 K)

## C11H14NO4P (±3 kJ/mol)

| isomer | ΔH relative to the lowest isomer listed (kJ/mol) |
| --- | --- |
| CP(C)CC(=O)OCc1ccc([N+](=O)[O-])cc1 | 0 |
| CP(C)[C@H](O)C(=O)Cc1ccc([N+](=O)[O-])cc1 | 34 |

## C6H15NO2Si (±0.8 kJ/mol)

| isomer | ΔH relative to the lowest isomer listed (kJ/mol) |
| --- | --- |
| CO/C(C[SiH3])=N/CCCO | 0 |
| CO/C(C[SiH3])=N\CCCO | 19 |

## C8H12S2 (±1.9 kJ/mol)

| isomer | ΔH relative to the lowest isomer listed (kJ/mol) |
| --- | --- |
| CCCSCc1cccs1 | 0 |
| CSCCCc1cccs1 | 0 |
| C=C(C)CSSCC#CC | 171 |
| C#CCCSSCC(=C)C | 179 |
| C#CCCSSCCC=C | 199 |
| CC#CCSSCC1CC1 | 213 |